Reaction thermochemistry (calculated, isolated molecules, 298.15 K, ±0.03 eV)

reaction,type,heat of reaction (eV)
FC(F)(F)CC=CBr + Cl ⇌ FC(F)(F)CC(Cl)CBr,addition of hydrogen chloride to the C=C bond,-0.626
FC(F)(F)CC=CBr + BrBr ⇌ FC(F)(F)CC(Br)C(Br)Br,addition of bromine to the C=C bond,-0.986